Computed positions (Å), a relaxed molecule. Atoms in the order of the SMILES, hydrogens last

**Fc1ccc(C/N=C\c2ccco2)cc1**

atom  x (Å)   y (Å)   z (Å)
F1    3.379   4.530   0.944
C2    2.600   3.459   0.708
C3    3.198   2.245   0.427
C4    2.387   1.140   0.188
C5    1.000   1.254   0.231
C6    0.099   0.080   -0.065
N7    0.787   -1.186  0.074
C8    0.122   -2.268  -0.052
C9    -1.289  -2.459  -0.340
C10   -2.367  -1.676  -0.657
C11   -3.472  -2.558  -0.837
C12   -2.993  -3.809  -0.617
O13   -1.676  -3.773  -0.319
C14   0.434   2.492   0.523
C15   1.227   3.609   0.762
H16   4.274   2.173   0.398
H17   2.828   0.177   -0.023
H18   -0.283  0.174   -1.088
H19   -0.771  0.119   0.601
H20   0.669   -3.200  0.068
H21   -2.377  -0.608  -0.760
H22   -4.482  -2.295  -1.094
H23   -3.445  -4.782  -0.636
H24   -0.644  2.592   0.569
H25   0.799   4.573   0.993